Calculated isomers (gas phase, 298.15 K):

C12H11F3O2S (±3 kJ/mol):

isomer	relative enthalpy (kJ/mol)
CS(=O)(=O)[C@H]1C=C(c2ccc(C(F)(F)F)cc2)C1	0.0
C[S@](=O)[C@@H](C=O)/C=C/c1ccc(C(F)(F)F)cc1	3.8
C=C[C@H](Oc1ccccc1)S/C=C\OC(F)(F)F	37.2

C5H12N2O2 (±0.8 kJ/mol):

isomer	relative enthalpy (kJ/mol)
ON[C@H]1CC[C@H](O)NC1	0.0
ON[C@H]1CC[C@@H](O)NC1	2.0

C7H13NO3S (±2 kJ/mol):

isomer	relative enthalpy (kJ/mol)
CS(=O)(=O)C1CCN(C=O)CC1	0.0
COC(=O)N1CCO[C@H](SC)C1	18.9
CS(=O)(=O)N1CCC(C=O)CC1	46.5
CS(=O)(=O)[C@H]1CCC[C@@H](C=O)N1	57.4
CSN1CCO[C@H](OC(C)=O)C1	57.7
CC(=O)CNS(=O)(=O)CC1CC1	109.5
CC(=O)CS(=O)(=O)NCC1CC1	112.2
C=CN1CCO[C@H](S(C)(=O)=O)C1	159.2